Heats of reaction, computed (gas phase, 298.15 K, machine-learned potential, ±4 kJ/mol):

reaction	type	reaction enthalpy (kJ/mol)	ΔG (kJ/mol)
NC(CP(CO)c1ccncc1Br)C(F)(F)F + ClCl = NC(CP(CO)c1cc(Cl)ncc1Br)C(F)(F)F + Cl	chlorination of the aromatic ring	-123	-124
NC(CP(CO)c1ccncc1Br)C(F)(F)F + C = CC(N)C(F)(F)F + CP(CO)c1ccncc1Br	exchange of groups with methane	0	-18
NC(Cl)C1NCC1C#Cc1cncc2ncc(S(N)(=O)=O)nc12 + C = C#Cc1cncc2ncc(S(N)(=O)=O)nc12 + CC1CNC1C(N)Cl	exchange of groups with methane	56	37
NC(Cl)C1NCC1C#Cc1cncc2ncc(S(N)(=O)=O)nc12 + O = NC(O)C1NCC1C#Cc1cncc2ncc(S(N)(=O)=O)nc12 + Cl	exchange of chlorine for hydroxyl	19	22
NC(Cl)c1cc(C(=O)Nc2ccccc2)ncn1 + ClCl = NC(Cl)c1cc(C(=O)Nc2ccccc2)nc(Cl)n1 + Cl	chlorination of the aromatic ring	-123	-120
NC(F)(F)N1CCC(CO)C1 = NC(F)(F)N1CCC(C=O)C1 + [H][H]	loss of hydrogen from the alcohol	79	39
NC(F)(F)N1CCC(CO)C1 + ClCl = NC(F)(F)N1CCC(CO)C1Cl + Cl	chlorination of a saturated carbon	-137	-137
NC(F)Sc1nnon1 + OO = NC(F)S(=O)c1nnon1 + O	oxidation of the sulfur atom with hydrogen peroxide	-175	-169
NC(F)Sc1nnon1 + ClCl = NC(F)(Cl)Sc1nnon1 + Cl	chlorination of a saturated carbon	-108	-104
NC(F)c1[nH]nnc1Cl + ClCl = NC(F)(Cl)c1[nH]nnc1Cl + Cl	chlorination of a saturated carbon	-116	-113
NC(NC1CCCCN1)c1ccnc2cnnnc12 + O[N+](=O)[O-] = NC(NC1CCCCN1)c1ccnc2c([N+](=O)[O-])nnnc12 + O	nitration of the aromatic ring with nitric acid	-91	-85
NC(NC1CCCCN1)c1ccnc2cnnnc12 + ClCl = NC(NC1CCCCN1)c1cc(Cl)nc2cnnnc12 + Cl	chlorination of the aromatic ring	-128	-126
NC(NCn1nc(F)c2c(C(F)(F)F)cnnc21)C1CCSC1 + ClCl = NC(NCn1nc(F)c2c(C(F)(F)F)cnnc21)C1CCSC1Cl + Cl	chlorination of a saturated carbon	-129	-124
NC(NCn1nc(F)c2c(C(F)(F)F)cnnc21)C1CCSC1 + C = Cc1cnnc2c1c(F)nn2CNC(N)C1CCSC1 + FC(F)F	exchange of groups with methane	-6	-16